Computed geometry (gas phase, Å, at the energy minimum)

**CC(=O)CC(=O)C(=O)c1ccc(C#N)cc1, C12H9NO3**

25
C12H9NO3
C 2.4355 2.0915 1.3544
C 3.2452 0.9595 1.4872
O -1.3792 -1.5125 1.5000
H -3.3745 -0.2131 -0.4858
H 0.9757 -1.4515 0.7922
C 1.3824 -0.4658 0.9526
H -3.4049 -0.2428 -3.1421
C 1.1036 1.9373 1.0142
H -2.2906 -1.3840 -3.9300
O -1.5020 1.5121 0.0402
C -1.9816 -1.1210 -1.8381
H 2.8568 3.0725 1.5157
C 0.5710 0.6609 0.8202
H -3.1693 -1.9576 -0.2526
C -2.8783 -1.1924 -3.0383
C 2.7219 -0.3170 1.2805
H -3.6316 -1.9684 -2.9059
C -1.5969 -0.7742 0.5700
H 3.3627 -1.1804 1.3791
O -0.7716 -1.1319 -1.9190
C -2.6487 -1.0276 -0.4788
H 0.4586 2.7955 0.8942
N 5.7433 1.2385 2.1245
C 4.6281 1.1130 1.8387
C -0.8555 0.5593 0.4270

Rotational constants (GHz): 1.329, 0.249, 0.245

**C#C[C@]1(Cl)C[C@H](P(C)C)[C@@H]2C[C@@H](S)OC[C@@H](Cl)[C@@H]21, C13H19Cl2OPS**

37
C13H19Cl2OPS
C -2.2316 0.5459 -1.1321
C 1.0804 -1.1397 -1.2280
S -1.9184 0.3756 3.4567
C 2.6225 0.9526 2.0919
H 4.0451 -1.5400 -0.3670
C -2.8365 1.5507 -0.1547
P 2.4216 -0.6442 1.2067
H -3.9115 1.3551 -0.0900
H 2.9232 1.7561 1.4170
C -0.7157 0.5733 -1.2031
Cl 0.5841 0.1493 -3.5904
C -2.0777 0.2337 1.6645
H -0.1456 -0.7119 1.9810
H -0.4126 1.5158 -1.6589
O -2.2509 1.5325 1.1360
H -2.5762 -0.4611 -0.9039
H 0.0459 1.4429 0.6317
C 4.0359 -0.7054 0.3330
C -1.7276 -2.5651 -2.7177
H -2.6903 2.5613 -0.5308
H 4.8293 -0.8740 1.0607
H 4.2423 0.2187 -0.2102
H -3.1016 0.9664 3.6595
C -1.0019 -1.6394 -2.4553
H 3.3822 0.8373 2.8644
Cl -2.9517 0.9258 -2.7278
C 1.3744 -0.0566 -0.1987
H 1.9025 0.7678 -0.6939
C -0.0858 -0.5747 -2.0721
H -2.9622 -0.3668 1.4376
H 1.6889 1.2294 2.5818
C -0.7910 -0.4534 1.1396
H -2.3745 -3.3672 -2.9738
C -0.0238 0.4569 0.1771
H 0.7374 -2.0478 -0.7289
H -1.0526 -1.3988 0.6596
H 1.9241 -1.4011 -1.8614

Rotational constants (GHz): 0.316, 0.269, 0.169